Enthalpies of isomers, computed (isolated molecules, 298.15 K):

C8H15NO (±0.5 kcal/mol)

isomer: enthalpy above the lowest of these (kcal/mol)
- NC[C@H]1CCCC[C@@H]1C=O: 0.0
- CC(=O)C[C@H]1CC[C@@H]1CN: 14.9
- C=C[C@H](COC)N/C=C/C: 41.2
- C=C/C(CC(C)(C)C)=N/O: 39.6

C10H11FN2O (±0.2 kcal/mol)

- C#C[C@H]1CCO[C@H]1[C@@H](F)n1ccnc1: 0.4
- C#C[C@H]1CCO[C@@H]1[C@@H](F)n1ccnc1: 0.4
- C#C[C@H]1CCO[C@@H]1[C@H](F)n1ccnc1: 0.0
- C#C[C@H]1CCO[C@H]1[C@H](F)n1ccnc1: 1.1

C15H20N2O4S2 (±1 kcal/mol)

- CC(=O)[C@]1(Sc2cnon2)C[C@H](C[C@@H](C(=O)O)[C@@H]2CS2)[C@@H](C)C1: 53.9
- O=C(N[C@H]1CCCO1)c1cccc(NS(=O)(=O)[C@@H]2CCSC2)c1: 0.0
- O=C(CCSc1csnc1OC(=O)[C@@H]1CCCO1)[C@H]1CCCN1: 22.0